Proton affinities, computed (gas phase, 298.15 K, ±0.6 kcal/mol)

CC(C)C1CC(Cl)NC1NC(=O)c1ccccc1

ion formed: atom | proton affinity (kcal/mol)
- CC(C)C1CC(Cl)[NH2+]C1NC(=O)c1ccccc1: N | 222.1
- CC(C)C1CC(Cl)NC1NC(=[OH+])c1ccccc1: O | 220.7

CC(C)c1coc(C#N)n1

- CC(C)c1coc(C#N)[nH+]1: N | 201.8
- CC(C)c1coc(C#[NH+])n1: N | 184.3

CSc1cc(OC(C)=O)n[nH]1

- CSc1cc(OC(C)=O)[nH+][nH]1: N | 222.1
- CSc1cc(OC(C)=[OH+])n[nH]1: O | 211.2
- C[SH+]c1cc(OC(C)=O)n[nH]1: S | 190.8

CC(=O)OC1CCC(=O)C(C(C)C)C1

- CC(=O)OC1CCC(=[OH+])C(C(C)C)C1: O | 201.8
- CC(=[OH+])OC1CCC(=O)C(C(C)C)C1: O | 198.1
- CC(=O)[OH+]C1CCC(=O)C(C(C)C)C1: O | 180.2

N=C=NCc1ccccc1

- [NH2+]=C=NCc1ccccc1: N | 212.0
- N=C=[NH+]Cc1ccccc1: N | 208.2

CC(=O)Oc1ccc2cccc(Br)c2c1

- CC(=[OH+])Oc1ccc2cccc(Br)c2c1: O | 201.0
- CC(=O)[OH+]c1ccc2cccc(Br)c2c1: O | 182.1